**Computed enthalpies of homolysis (isolated molecules, 298.15 K, machine-learned potential, ±2 kJ/mol)**

**CSCCCCCC=O**

bond: radicals formed, enthalpy of homolysis (kJ/mol)
- C-S: C[S] + [CH2]CCCCC=O, 305
- C-S: methyl radical ([CH3]) + O=CCCCCC[S], 306
- C-C: [CH2]SC + [CH2]CCCC=O, 341
- C-C: [CH2]CCCSC + [CH2]C=O, 346
- C-C: [CH2]CCCCSC + formyl radical ([CH]=O), 351
- C-C: [CH2]CSC + [CH2]CCC=O, 369
- C-C: [CH2]CCSC + [CH2]CC=O, 372
- C-H: CSCCCCC[C]=O + hydrogen atom ([H]), 373
- C-H: CSCCCC[CH]C=O + hydrogen atom ([H]), 379
- C-H: CS[CH]CCCCC=O + hydrogen atom ([H]), 389
- C-H: [CH2]SCCCCCC=O + hydrogen atom ([H]), 392
- C-H: CSCC[CH]CCC=O + hydrogen atom ([H]), 408
- C-H: CSC[CH]CCCC=O + hydrogen atom ([H]), 408
- C-H: CSCCC[CH]CC=O + hydrogen atom ([H]), 415

**CSCCCCCCO**

- C-S: C[S] + [CH2]CCCCCO, 310
- C-S: methyl radical ([CH3]) + OCCCCCC[S], 313
- C-C: [CH2]SC + [CH2]CCCCO, 346
- C-C: [CH2]CCCCSC + [CH2]O, 366
- C-C: [CH2]CSC + [CH2]CCCO, 374
- C-C: [CH2]CCSC + [CH2]CCO, 378
- C-C: [CH2]CCCSC + [CH2]CO, 379
- C-H: CS[CH]CCCCCO + hydrogen atom ([H]), 392
- C-H: [CH2]SCCCCCCO + hydrogen atom ([H]), 399
- C-O: [CH2]CCCCCSC + hydroxyl radical ([OH]), 399
- C-H: CSCCCCC[CH]O + hydrogen atom ([H]), 406
- C-H: CSCC[CH]CCCO + hydrogen atom ([H]), 408
- C-H: CSC[CH]CCCCO + hydrogen atom ([H]), 408
- C-H: CSCCC[CH]CCO + hydrogen atom ([H]), 409
- C-H: CSCCCC[CH]CO + hydrogen atom ([H]), 417
- O-H: CSCCCCCC[O] + hydrogen atom ([H]), 443

**CSCCCCCF**

- C-S: C[S] + [CH2]CCCCF, 304
- C-S: methyl radical ([CH3]) + FCCCCC[S], 306
- C-C: [CH2]SC + [CH2]CCCF, 341
- C-C: [CH2]CSC + [CH2]CCF, 369
- C-C: [CH2]CCSC + [CH2]CF, 377
- C-C: [CH2]CCCSC + [CH2]F, 385
- C-H: CS[CH]CCCCF + hydrogen atom ([H]), 387
- C-H: [CH2]SCCCCCF + hydrogen atom ([H]), 390
- C-H: CSC[CH]CCCF + hydrogen atom ([H]), 408
- C-H: CSCC[CH]CCF + hydrogen atom ([H]), 413
- C-H: CSCCC[CH]CF + hydrogen atom ([H]), 416
- C-H: CSCCCC[CH]F + hydrogen atom ([H]), 417
- C-F: [CH2]CCCCSC + fluorine atom ([F]), 474